# Proton affinities (computed, isolated molecules, 298.15 K, ±2 kJ/mol)

## COC(=O)c1ccc(C(=O)OC)cc1

ion formed                    atom  proton affinity (kJ/mol)
COC(=O)c1ccc(C(=[OH+])OC)cc1  O     838.5
COC(=O)c1ccc(C(=O)[OH+]C)cc1  O     747.4

## COC(=O)c1ccc(C(C)(C)C)cc1

ion formed                     atom  proton affinity (kJ/mol)
COC(=[OH+])c1ccc(C(C)(C)C)cc1  O     864.2

## COC(=O)c1ccc(C(C)=O)cc1

ion formed                   atom  proton affinity (kJ/mol)
COC(=O)c1ccc(C(C)=[OH+])cc1  O     848.3
COC(=[OH+])c1ccc(C(C)=O)cc1  O     834.9
C[OH+]C(=O)c1ccc(C(C)=O)cc1  O     743.7

## COC(=O)c1ccc(C(F)(F)F)cc1

ion formed                     atom  proton affinity (kJ/mol)
COC(=[OH+])c1ccc(C(F)(F)F)cc1  O     818.8
C[OH+]C(=O)c1ccc(C(F)(F)F)cc1  O     733.4

## COC(=O)c1ccc(C(F)F)cc1

ion formed                  atom  proton affinity (kJ/mol)
COC(=[OH+])c1ccc(C(F)F)cc1  O     830.5
C[OH+]C(=O)c1ccc(C(F)F)cc1  O     739.8

## COC(=O)c1ccc(C)cc1

ion formed              atom  proton affinity (kJ/mol)
COC(=[OH+])c1ccc(C)cc1  O     858.9

## COC(=O)c1ccc(CC#N)cc1

ion formed                 atom  proton affinity (kJ/mol)
COC(=[OH+])c1ccc(CC#N)cc1  O     834.4
COC(=O)c1ccc(CC#[NH+])cc1  N     795.5
C[OH+]C(=O)c1ccc(CC#N)cc1  O     748.6

## COC(=O)c1ccc(CN)cc1

ion formed                atom  proton affinity (kJ/mol)
COC(=O)c1ccc(C[NH3+])cc1  N     913.6
COC(=[OH+])c1ccc(CN)cc1   O     865.0

## COC(=O)c1ccc(Cc2ccccc2)cc1

ion formed                      atom  proton affinity (kJ/mol)
COC(=[OH+])c1ccc(Cc2ccccc2)cc1  O     863.5

## COC(=O)c1ccc(F)cc1

ion formed              atom  proton affinity (kJ/mol)
COC(=[OH+])c1ccc(F)cc1  O     836.7
C[OH+]C(=O)c1ccc(F)cc1  O     750.7

## COC(=O)c1ccc(N(C)C)cc1

ion formed                  atom  proton affinity (kJ/mol)
COC(=O)c1ccc([NH+](C)C)cc1  N     925.9
COC(=[OH+])c1ccc(N(C)C)cc1  O     907.6

## COC(=O)c1ccc(NC(C)=O)cc1

ion formed                    atom  proton affinity (kJ/mol)
COC(=O)c1ccc(NC(C)=[OH+])cc1  O     875.5
COC(=[OH+])c1ccc(NC(C)=O)cc1  O     871.4